Conformers, calculated (isolated molecules, atoms numbered as in the SMILES, hydrogens last, ±0.1 kcal/mol)

CS[C@H]1CCC(=O)[C@H](C(F)(F)F)C1:

conformer	shape	energy above the lowest (kcal/mol)
1	C1-S2-C3-C4 173°; C6-C8-C9-F10 178°	0.00
2	C1-S2-C3-C4 67°; C6-C8-C9-F10 178°	0.49
3	C1-S2-C3-C4 167°; C6-C8-C9-F10 57°	0.93
4	C1-S2-C3-C4 -58°; C6-C8-C9-F10 55°	1.70
5	C1-S2-C3-C4 167°; C6-C8-C9-F10 64°	3.32

C[C@H]1C[C@]2(S(N)(=O)=O)C[C@H](C)[C@@H](N)C[C@]2(C(F)F)N1:

conformer	shape	energy above the lowest (kcal/mol)
1	C3-C4-S5-N6 -67°; C4-S5-N6-H26 -113°; C10-C12-N13-H35 68°; C14-C15-C16-F17 -58°; C3 on C4 equatorial; S5 on C4 axial; C11 on C10 equatorial; N13 on C12 equatorial; C16 on C15 equatorial; N19 on C15 axial	0.00
2	C3-C4-S5-N6 -66°; C4-S5-N6-H26 120°; C10-C12-N13-H35 172°; C14-C15-C16-F17 43°; C3 on C4 equatorial; S5 on C4 axial; C11 on C10 equatorial; N13 on C12 equatorial; C16 on C15 equatorial; N19 on C15 axial	1.64
3	C3-C4-S5-N6 -65°; C4-S5-N6-H26 120°; C10-C12-N13-H35 66°; C14-C15-C16-F17 -64°; C3 on C4 equatorial; S5 on C4 axial; C11 on C10 equatorial; N13 on C12 equatorial; C16 on C15 equatorial; N19 on C15 axial	2.93
4	C3-C4-S5-N6 -68°; C4-S5-N6-H26 120°; C10-C12-N13-H35 -58°; C14-C15-C16-F17 59°; C3 on C4 equatorial; S5 on C4 axial; C11 on C10 equatorial; N13 on C12 equatorial; C16 on C15 equatorial; N19 on C15 axial	3.56
5	C3-C4-S5-N6 54°; C4-S5-N6-H26 56°; C10-C12-N13-H35 -173°; C14-C15-C16-F17 -55°	3.89